**Computed conformers (gas phase, atoms numbered as in the SMILES, hydrogens last, ±0.4 kJ/mol)**

FC(F)(F)[C@H]1CCCC[C@H]2CCCN[C@H]2C1:

conformer: shape | energy above the lowest (kJ/mol)
1: F1-C2-C5-C6 -64°; C9 on C10 equatorial; C16 on C15 axial | 0.00
2: F1-C2-C5-C6 -64°; C9 on C10 axial; C16 on C15 equatorial | 4.30
3: F1-C2-C5-C6 58° | 13.42
4: F1-C2-C5-C6 -63° | 27.26

FC(F)(F)[C@H]1CCCC[C@H]2CCCN[C@@H]2C1:

1: F1-C2-C5-C6 57°; C9 on C10 equatorial; C16 on C15 equatorial | 0.00
2: F1-C2-C5-C6 58°; C9 on C10 equatorial; C16 on C15 equatorial | 6.11
3: F1-C2-C5-C6 57°; C9 on C10 equatorial; C16 on C15 equatorial | 10.75
4: F1-C2-C5-C6 174° | 20.95
5: F1-C2-C5-C6 -59° | 25.09

FC(F)(F)[C@H]1CCCC[C@@H]2CCCN[C@H]2C1:

1: F1-C2-C5-C6 49°; C9 on C10 equatorial; C16 on C15 equatorial | 0.00
2: F1-C2-C5-C6 -64°; C9 on C10 equatorial; C16 on C15 equatorial | 6.49
3: F1-C2-C5-C6 -66° | 27.04

FC(F)(F)[C@H]1CCCC[C@@H]2CCCN[C@@H]2C1:

1: F1-C2-C5-C6 -65°; C9 on C10 axial; C16 on C15 equatorial | 0.00
2: F1-C2-C5-C6 59°; C9 on C10 axial; C16 on C15 equatorial | 5.10
3: F1-C2-C5-C6 174°; C9 on C10 equatorial; C16 on C15 axial | 12.93
4: F1-C2-C5-C6 -62°; C9 on C10 equatorial; C16 on C15 axial | 19.93
5: F1-C2-C5-C6 174° | 29.39

O=[N+]([O-])c1ccc(C[C@H](O)OC(F)(F)F)cc1:

1: O1-N2-C4-C5 180°; C6-C7-C8-C9 -87°; C7-C8-C9-O10 -174°; C8-C9-O10-H23 175°; C8-C9-O11-C12 -149° | 0.00
2: O1-N2-C4-C5 -1°; C6-C7-C8-C9 86°; C7-C8-C9-O10 -68°; C8-C9-O10-H23 171°; C8-C9-O11-C12 -151° | 0.83
3: O1-N2-C4-C5 0°; C6-C7-C8-C9 -94°; C7-C8-C9-O10 56°; C8-C9-O10-H23 -51°; C8-C9-O11-C12 -149° | 2.47
4: O1-N2-C4-C5 0°; C6-C7-C8-C9 -88°; C7-C8-C9-O10 -172°; C8-C9-O10-H23 -55°; C8-C9-O11-C12 -144° | 4.95

C#C[C@H]1OC[C@H]2[C@H](Cc3conc3N2CO)[C@@H]1NC:

1: C13-N14-C15-O16 -67°; N14-C15-O16-H31 72°; C7-C17-N18-C19 67°; C2 on C3 equatorial; N14 on C6 equatorial; C8 on C7 axial; N18 on C17 equatorial | 0.00
2: C13-N14-C15-O16 63°; N14-C15-O16-H31 -72°; C7-C17-N18-C19 143°; C2 on C3 equatorial; N14 on C6 equatorial; C8 on C7 axial; N18 on C17 equatorial | 9.43
3: C13-N14-C15-O16 63°; N14-C15-O16-H31 -72°; C7-C17-N18-C19 -92°; C2 on C3 equatorial; N14 on C6 equatorial; C8 on C7 axial; N18 on C17 equatorial | 13.23